Calculated bonds broken and formed (gas phase, 298.15 K, bond dissociation enthalpies in kJ/mol, from a machine-learned potential, ±1.9 kJ/mol)

C#CC(C)CCCC + [H][H] -> C + C#CC(C)CCC: ΔH -52.8 kJ/mol
  broken: C-C in C#CC(C)CCCC 374.1, H-H in [H][H] 435.4
  formed: C-H in C 438.0, C-H in C#CC(C)CCC 424.3